Geometry and vibrations of CO[C@@]12[C@@H](Cl)[C@@H](C)[C@]1(/C=C(\C=N/O)SC(C)C)[C@@H]1CCCCC[C@@H]12, C19H30ClNO2S (computed, gas phase, Å, at the energy minimum)

54
C19H30ClNO2S
H -1.36 -4.03 1.38
C 1.49 1.56 -0.50
N -0.57 2.88 -0.83
H 3.42 -2.59 2.12
C -0.04 0.52 2.22
H -0.10 -2.70 -0.14
C 1.37 0.32 -0.02
O 1.46 -2.40 1.74
C 2.66 -1.82 2.23
H -0.93 1.16 2.20
C -0.31 -0.88 2.82
H -2.44 -3.39 -0.93
H -1.69 2.21 -2.15
H 2.95 -0.95 1.65
H 1.31 2.20 2.30
H -2.25 -2.68 2.02
H 3.04 3.74 -4.62
H 0.81 3.43 0.47
H -4.29 -0.10 -0.51
H 1.45 3.28 -2.73
H 0.85 1.55 3.88
C -3.43 -0.78 -0.47
H -4.34 -2.01 1.02
C 0.28 -0.18 0.87
H -3.07 -0.87 -1.50
C 2.28 2.61 -2.96
C -0.68 -2.17 0.62
C -1.79 -3.07 1.11
H -2.61 -0.22 1.43
H -0.80 -0.66 -0.98
Cl 0.29 -1.24 4.45
H -4.75 -2.45 -0.62
H 2.58 -1.55 3.28
H 2.12 -0.40 -0.32
C 3.39 3.39 -3.65
C -2.34 -0.13 0.38
H -2.29 0.94 0.16
H 1.36 1.81 -4.73
C -0.97 -0.74 0.09
H -3.42 -4.19 0.28
C -2.89 -3.26 0.06
O -0.86 1.89 -1.78
C 1.10 1.28 2.85
C 1.80 1.44 -3.79
H 1.04 0.87 -3.26
C -3.92 -2.14 0.02
C 0.35 -1.58 1.59
H 2.63 0.79 -4.04
S 2.96 2.05 -1.36
H 3.70 4.25 -3.06
C 0.54 2.66 -0.24
H 4.26 2.76 -3.82
H 2.02 0.69 2.88
H -1.37 -1.10 2.88

Vibrational wavenumbers, cm⁻¹: 24, 29, 44, 69, 75, 81, 87, 106, 115, 134, 143, 154, 159, 175, 178, 192, 211, 221, 230, 232, 245, 252, 258, 276, 281, 294, 313, 332, 342, 343, 364, 374, 397, 409, 426, 466, 468, 479, 553, 564, 568, 594, 642, 651, 675, 716, 725, 750, 801, 827, 833, 861, 863, 877, 890, 903, 908, 912, 923, 940, 947, 961, 971, 978, 995, 1032, 1039, 1046, 1059, 1060, 1073, 1076, 1080, 1096, 1128, 1145, 1148, 1158, 1173, 1182, 1184, 1193, 1210, 1216, 1226, 1242, 1247, 1254, 1275, 1286, 1289, 1300, 1311, 1312, 1318, 1329, 1342, 1346, 1348, 1361, 1372, 1382, 1384, 1391, 1398, 1402, 1404, 1414, 1418, 1420, 1481, 1488, 1489, 1489, 1491, 1494, 1494, 1497, 1499, 1505, 1505, 1508, 1513, 1529, 1648, 1693, 3009, 3011, 3015, 3025, 3028, 3030, 3035, 3039, 3044, 3058, 3058, 3059, 3063, 3068, 3071, 3072, 3074, 3084, 3101, 3110, 3119, 3126, 3131, 3132, 3133, 3143, 3144, 3148, 3165, 3830
Zero-point energy: 292.1 kcal/mol
Entropy at 298.15 K (vibrations below 60 cm^-1 counted as 60): 712.6 J/(mol K)
Rotational constants (GHz): 0.288, 0.147, 0.119